Calculated bonds broken and formed (gas phase, 298.15 K, bond dissociation enthalpies in kJ/mol, ±2 kJ/mol):

CN(C)C1C=C1N + [H][H] (hydrogen) → N (ammonia) + CN(C)C1C=C1
Broken: N-C in CN(C)C1C=C1N 399.2, H-H in [H][H] (hydrogen) 435.4
Formed: N-H in N (ammonia) 448.6, C-H in CN(C)C1C=C1 425.8
ΔH = 834.6 - 874.4 = -39.8 kJ/mol

C#CCNC(=O)CC=C + OO (hydrogen peroxide) → C=CCC(=O)NO + C#CCO (hydroxymethylacetylene)
Broken: N-C in C#CCNC(=O)CC=C 351.6, O-O in OO (hydrogen peroxide) 209.5
Formed: N-O in C=CCC(=O)NO 297.5, C-O in C#CCO (hydroxymethylacetylene) 337.1
ΔH = 561.1 - 634.6 = -73.5 kJ/mol